**Geometry (calculated, isolated molecules, Å, at the energy minimum)**

17
C8H6N2O
C 1.80 0.26 0.75
H 3.09 -0.61 1.85
H -1.25 -2.48 0.72
C -0.62 0.57 -0.61
N -1.80 0.73 -1.28
C -0.36 -0.59 0.14
C 0.36 1.58 -0.67
H 2.31 2.19 -0.04
N -2.52 -1.41 -0.48
C 0.87 -0.74 0.83
O 3.01 0.21 1.37
H 1.06 -1.64 1.40
H -3.60 -0.14 -1.71
C -1.39 -1.56 0.16
H 0.15 2.47 -1.25
C -2.66 -0.25 -1.18
C 1.54 1.43 -0.01
SMILES: Oc1ccc2ncncc2c1

45
C16H23N2O2PS
H 0.77 0.62 2.33
C -1.04 -2.02 -0.58
C -3.25 -3.06 -2.02
H 1.48 2.95 -1.09
O -1.70 -0.07 2.19
H -3.37 -3.87 -1.30
C -2.23 -0.56 -2.67
C 1.41 -2.75 0.46
O -1.54 1.01 -0.05
H -0.94 -3.87 -1.66
C 2.20 2.72 0.98
N 0.35 1.10 1.54
C -0.04 3.84 0.20
C 1.31 1.57 0.57
H 3.03 3.69 2.70
P -2.71 -1.52 -1.18
H -0.08 -5.83 -1.89
H -3.13 -0.33 -3.24
H 1.77 0.80 -0.03
C -0.22 4.23 1.67
C 0.80 -3.62 -0.44
C 1.46 -4.87 -0.79
H 1.59 5.39 1.71
S -0.95 0.27 1.02
H -0.67 3.41 2.23
C 2.05 3.39 2.34
H 0.15 4.76 -0.37
H -1.77 0.38 -2.36
H -1.54 -1.12 -3.30
H -2.58 -3.38 -2.83
N 0.87 -1.59 0.85
C 0.93 -5.87 -1.50
H 2.37 -3.00 0.89
C -0.44 -3.23 -0.95
H 1.66 2.68 3.07
H -0.95 3.39 -0.19
H -4.23 -2.85 -2.46
H 1.50 -6.76 -1.71
C -0.31 -1.26 0.35
H 0.97 4.98 3.31
C 1.13 2.92 -0.07
C 1.12 4.60 2.30
H 2.47 -4.98 -0.41
H -0.91 5.07 1.73
H 3.22 2.64 0.63
SMILES: C=Cc1cnc(S(=O)(=O)N[C@@H]2[C@@H]3CCCC[C@@H]32)c(P(C)C)c1

45
C16H23N2O2PS
C -3.30 3.67 0.71
H 1.22 3.25 -0.62
H 1.21 4.11 0.94
H 1.79 3.09 3.20
N 1.91 -1.57 0.53
C -0.17 -3.58 -2.92
H -4.23 4.20 0.59
C 1.75 3.39 0.33
H -3.25 -0.17 1.87
C -2.10 1.59 1.41
H -1.19 -1.89 -3.74
S 1.29 -1.34 2.02
H 2.73 3.80 0.10
C 1.18 -2.87 -2.96
C 0.30 1.22 1.47
C -1.31 -2.57 -2.89
H 2.46 -0.76 0.25
H 2.62 1.54 3.49
H -2.27 -3.07 -3.02
N -1.24 -0.59 1.94
C 1.31 -1.80 -1.90
H 0.12 -0.18 -1.00
C -3.29 2.43 1.21
C -1.31 -1.77 -1.59
H 2.11 -1.09 -2.07
O 0.68 -2.56 2.42
H -4.23 1.97 1.49
C 1.03 -2.11 -0.47
C 2.52 2.39 2.81
H -0.63 3.10 1.02
C -2.26 0.25 1.75
C -0.01 -0.11 1.80
H 1.28 -2.39 -3.94
H -2.40 4.17 0.40
P 2.03 1.77 1.16
H -2.01 -0.94 -1.67
C 0.07 -1.23 -1.24
C -0.79 2.06 1.28
O 2.31 -0.71 2.80
H 3.49 2.88 2.72
H -0.26 -4.24 -3.78
H -1.67 -2.40 -0.78
H 0.69 -3.10 -0.22
H 2.00 -3.59 -2.87
H -0.24 -4.22 -2.03
SMILES: C=Cc1cnc(S(=O)(=O)N[C@H]2[C@@H]3CCCC[C@@H]32)c(P(C)C)c1